Distorted molecules: calculated positions (Å), displacements from the relaxed shape (Å), forces (kcal/mol/Å, ±0.2) and work on the way back, half of force times distance (kcal/mol); atoms in the order of the SMILES, hydrogens last

**Fc1ccc(BCc2ccco2)cc1**

F1: at (-1.085, -3.618, -2.707); moved by (0.013, 0.000, -0.034); force (3.9, 7.6, 8.6); work (0.1)
C2: at (-0.408, -2.754, -1.910); moved by (0.011, -0.010, 0.007); force (-23.4, 1.1, -12.9); work (0.2)
C3: at (-1.053, -1.583, -1.505); moved by (0.000, -0.006, 0.018); force (7.8, -7.9, -8.5); work (0.1)
C4: at (-0.343, -0.681, -0.748); moved by (0.006, -0.004, -0.011); force (-11.3, 17.9, 14.2); work (0.1)
C5: at (0.974, -0.925, -0.342); moved by (-0.008, -0.001, 0.006); force (16.0, -6.0, 0.7); work (0.1)
B6: at (1.817, 0.038, 0.529); moved by (-0.027, 0.015, 0.019); force (29.8, -32.9, -12.4); work (0.8)
C7: at (1.454, 1.380, 1.145); moved by (0.009, -0.024, -0.009); force (-17.8, 22.0, 44.7); work (0.5)
C8: at (0.032, 1.808, 1.149); moved by (0.010, -0.006, -0.020); force (-9.0, -4.4, 13.6); work (0.2)
C9: at (-0.695, 2.763, 0.528); moved by (0.001, -0.002, 0.010); force (-0.5, 4.4, -12.3); work (0.1)
C10: at (-2.063, 2.557, 0.892); moved by (0.001, -0.026, -0.015); force (-6.9, 9.2, 7.4); work (0.2)
C11: at (-2.049, 1.530, 1.787); moved by (0.022, -0.010, 0.017); force (-53.0, 12.8, -6.3); work (0.7)
O12: at (-0.831, 1.077, 1.939); moved by (-0.023, 0.017, -0.006); force (52.2, -25.8, 9.5); work (0.8)
C13: at (1.587, -2.116, -0.788); moved by (0.015, 0.007, -0.001); force (-9.3, -7.7, -5.2); work (0.1)
C14: at (0.881, -3.054, -1.587); moved by (-0.003, -0.011, -0.021); force (20.4, 38.4, 30.0); work (0.6)
H15: at (-2.048, -1.371, -1.838); moved by (0.024, 0.022, -0.009); force (-8.1, -1.5, -1.5); work (0.1)
H16: at (-0.821, 0.251, -0.416); moved by (0.022, 0.018, 0.016); force (2.8, -13.1, -8.0); work (0.2)
H17: at (2.995, -0.291, 0.691); moved by (0.016, 0.021, 0.001); force (-16.1, 2.5, -1.7); work (0.1)
H18: at (1.997, 2.132, 0.601); moved by (-0.029, -0.033, -0.019); force (11.9, 9.7, -7.8); work (0.3)
H19: at (1.862, 1.453, 2.207); moved by (0.014, 0.032, 0.034); force (-8.0, -4.1, -27.3); work (0.6)
H20: at (-0.308, 3.503, -0.151); moved by (-0.008, 0.004, 0.011); force (-0.4, -0.4, -0.3); work (0.0)
H21: at (-2.909, 3.165, 0.601); moved by (0.011, 0.011, 0.007); force (3.0, -5.2, 0.8); work (0.0)
H22: at (-2.846, 1.037, 2.365); moved by (-0.004, -0.012, 0.031); force (15.6, 9.0, -10.8); work (0.3)
H23: at (2.625, -2.301, -0.495); moved by (0.029, 0.032, 0.010); force (-9.9, -1.2, -4.5); work (0.2)
H24: at (1.343, -3.932, -1.924); moved by (0.009, 0.033, -0.022); force (10.3, -24.4, -9.9); work (0.2)

Sum of the work: 6.4 kcal/mol. Energy above the relaxed shape: 6.4 kcal/mol

**O=C[C@H]1CCC=C1Oc1ccccc1**

O1: at (-3.427, -0.525, 2.204); moved by (-0.037, 0.126, 0.059); force (98.8, -11.7, -4.4); work (2.7)
C2: at (-2.183, -0.726, 2.116); moved by (0.014, 0.099, 0.012); force (-63.5, -17.5, -8.1); work (1.4)
C3: at (-1.459, -1.538, 1.044); moved by (0.030, 0.101, 0.004); force (-115.6, -122.9, 23.3); work (7.9)
C4: at (-2.507, -2.140, -0.035); moved by (-0.105, -0.027, 0.059); force (107.7, 42.7, -62.3); work (8.1)
C5: at (-2.233, -1.102, -1.240); moved by (0.000, -0.029, -0.018); force (-25.1, 30.1, 26.8); work (0.7)
C6: at (-0.842, -0.487, -1.015); moved by (0.072, -0.071, -0.105); force (-54.9, -33.5, 76.7); work (4.8)
C7: at (-0.634, -0.740, 0.307); moved by (-0.121, 0.007, -0.013); force (161.0, 88.1, -66.3); work (9.0)
O8: at (0.615, -0.345, 1.050); moved by (0.029, 0.014, 0.024); force (-44.3, -11.0, -33.6); work (1.1)
C9: at (1.464, 0.532, 0.336); moved by (0.054, -0.019, -0.045); force (-92.5, -1.0, 61.1); work (3.9)
C10: at (2.527, 0.064, -0.334); moved by (0.015, -0.020, -0.017); force (-24.8, -44.1, -12.0); work (-0.4)
C11: at (3.156, 1.041, -0.986); moved by (-0.202, 0.042, -0.050); force (145.2, -123.2, -52.3); work (15.9)
C12: at (2.924, 2.293, -0.810); moved by (-0.171, -0.070, 0.044); force (285.7, 64.0, -198.4); work (31.0)
C13: at (2.031, 2.718, -0.149); moved by (0.047, -0.096, -0.002); force (-251.0, 197.0, 166.1); work (15.5)
C14: at (1.152, 1.896, 0.434); moved by (0.018, -0.011, -0.042); force (-42.4, -55.6, 32.9); work (0.8)
H15: at (-1.375, -0.407, 2.754); moved by (0.159, -0.039, -0.105); force (-8.9, 25.7, 29.4); work (2.8)
H16: at (-0.939, -2.481, 1.410); moved by (0.022, -0.031, -0.143); force (-7.9, 35.2, 12.3); work (1.5)
H17: at (-3.484, -2.241, 0.226); moved by (-0.052, -0.032, -0.014); force (-59.5, 5.5, 24.0); work (-1.3)
H18: at (-2.176, -3.072, -0.469); moved by (-0.119, 0.014, -0.028); force (9.1, -13.3, 13.6); work (0.8)
H19: at (-2.311, -1.381, -2.262); moved by (-0.071, 0.162, -0.057); force (-9.4, -24.8, -15.3); work (1.2)
H20: at (-3.031, -0.345, -1.072); moved by (0.012, -0.005, 0.141); force (13.4, 1.4, -10.4); work (0.7)
H21: at (-0.356, 0.197, -1.644); moved by (0.037, -0.058, -0.070); force (15.4, 11.3, -14.7); work (-0.5)
H22: at (2.711, -0.986, -0.534); moved by (0.015, -0.007, -0.166); force (1.6, 3.2, 11.2); work (0.9)
H23: at (4.151, 0.693, -1.402); moved by (-0.071, 0.047, 0.078); force (-31.0, 17.9, -6.0); work (-1.3)
H24: at (3.673, 3.072, -1.250); moved by (-0.079, 0.002, 0.086); force (-29.4, -37.3, 11.5); work (-1.6)
H25: at (1.823, 3.804, -0.042); moved by (0.044, -0.069, 0.035); force (7.8, -16.5, -1.7); work (-0.7)
H26: at (0.243, 2.248, 0.943); moved by (-0.022, 0.012, -0.085); force (14.6, -9.5, -3.3); work (0.1)

Sum of the work: 105.0 kcal/mol. Energy above the relaxed shape: 99.0 kcal/mol